Computed conformers of CCO[C@H]1C[C@H]([N+](=O)[O-])CO[C@H]2[C@H]1CO[C@@H]2F (gas phase, atoms numbered as in the SMILES, hydrogens last, from a machine-learned potential, ±0.004 eV):

{"conformer": "1", "shape": "C1-C2-O3-C4 172°; C2-O3-C4-C5 68°; C5-C6-N7-O8 144°", "delta_e_ev": 0.000}
{"conformer": "2", "shape": "C1-C2-O3-C4 178°; C2-O3-C4-C5 82°; C5-C6-N7-O8 -72°", "delta_e_ev": 0.010}
{"conformer": "3", "shape": "C1-C2-O3-C4 83°; C2-O3-C4-C5 85°; C5-C6-N7-O8 -30°", "delta_e_ev": 0.053}
{"conformer": "4", "shape": "C1-C2-O3-C4 83°; C2-O3-C4-C5 87°; C5-C6-N7-O8 5°", "delta_e_ev": 0.057}